Computed tautomers (gas phase, 298.15 K, from a machine-learned potential, ±2 kJ/mol)

tautomer A: tautomer B | ΔH (A to B) (kJ/mol) | ΔG (A to B) (kJ/mol)
C#CC1CC(=O)N(C=C)C1: C#CC1C=C(O)N(C=C)C1 | 114.9 | 113.5
O=C(CC1CC1)c1cccc(O)c1: O=C1C=CC=C(C(O)=CC2CC2)C1 | 101.8 | 99.9
O=C(CC1CC1)c1cccc(O)c1: OC(=CC1CC1)c1cccc(O)c1 | 37.9 | 38.9
O=C(CC1CC1)c1cccc(O)c1: O=C1C=CC=C(C(=O)CC2CC2)C1 | 75.2 | 72.0
CN(C)c1ccc2nc(N(C)C)[nH]c2c1: CN(C)c1ccc2[nH]c(N(C)C)nc2c1 | -0.5 | -0.8
NC(=O)C1CC(C2CC2)C(=O)O1: NC(O)=C1CC(C2CC2)=C(O)O1 | 202.8 | 201.4
NC(=O)C1CC(C2CC2)C(=O)O1: NC(O)=C1CC(C2CC2)C(=O)O1 | 108.7 | 105.6
NC(=O)C1CC(C2CC2)C(=O)O1: N=C(O)C1CC(C2CC2)C(=O)O1 | 54.4 | 54.7
NC(=O)C1CC(C2CC2)C(=O)O1: N=C(O)C1CC(C2CC2)=C(O)O1 | 148.3 | 149.2
CC(=O)Oc1cc2cccc(F)c2[nH]1: C=C(O)Oc1cc2cccc(F)c2[nH]1 | 110.7 | 112.2
C#CC1CCN(CC)C(=O)C1: C#CC1C=C(O)N(CC)CC1 | 99.9 | 100.0
NC(=O)C=CCc1ccc(C(F)(F)F)cc1: N=C(O)C=CCc1ccc(C(F)(F)F)cc1 | 46.2 | 50.9
acetylcyclopentane, CC(=O)C1CCCC1: C=C(O)C1CCCC1 | 50.4 | 51.1
acetylcyclopentane, CC(=O)C1CCCC1: CC(O)=C1CCCC1 | 36.8 | 37.7
CSc1ccc2c([N+](=O)[O-])c[nH]c2c1: CSc1ccc2c(c1)N=CC2[N+](=O)[O-] | 60.0 | 60.5
CSc1ccc2c([N+](=O)[O-])c[nH]c2c1: CSc1ccc2c(c1)N=CC2=[N+]([O-])O | 63.5 | 64.4
CC(=O)Nc1scnc1C(=O)c1ncncn1: C=C(O)N=C1SC=NC1C(=O)c1ncncn1 | 173.3 | 175.5
CC(=O)Nc1scnc1C(=O)c1ncncn1: C=C(O)N=C1SC=NC1=C(O)c1ncncn1 | 134.0 | 138.2
CC(=O)Nc1scnc1C(=O)c1ncncn1: CC(=O)N=C1SC=NC1C(=O)c1ncncn1 | 106.9 | 108.2
CC(=O)Nc1scnc1C(=O)c1ncncn1: C=C(O)Nc1scnc1C(=O)c1ncncn1 | 106.7 | 108.3
CC(=O)CC(=O)c1cccc(N(C)C)c1: C=C(O)CC(=O)c1cccc(N(C)C)c1 | 45.6 | 48.4
CC(=O)CC(=O)c1cccc(N(C)C)c1: C=C(O)C=C(O)c1cccc(N(C)C)c1 | 68.5 | 71.6
CC(=O)CC(=O)c1cccc(N(C)C)c1: CC(O)=CC(=O)c1cccc(N(C)C)c1 | -13.1 | -9.5
CC(=O)CC(=O)c1cccc(N(C)C)c1: CC(=O)C=C(O)c1cccc(N(C)C)c1 | -11.2 | -9.8
N=C(CC(=O)O)OCN: NCOC(N)=CC(=O)O | 9.0 | 11.9
N=C(CC(=O)O)OCN: N=C(C=C(O)O)OCN | 58.1 | 61.0